Geometry and vibrations (calculated, isolated molecules, Å, at the energy minimum):

**C[C@H]1N[C@@H]1[C@H]1CO1, C5H9NO**

Frequencies (harmonic, cm-1): 98, 156, 200, 214, 327, 387, 498, 602, 762, 809, 852, 892, 935, 990, 1016, 1033, 1084, 1104, 1138, 1152, 1164, 1178, 1203, 1263, 1274, 1301, 1364, 1420, 1433, 1489, 1502, 1515, 1529, 3040, 3114, 3115, 3124, 3132, 3147, 3153, 3212, 3492
Zero-point energy: 86.4 kcal/mol
Entropy at 298.15 K (vibrations below 60 cm^-1 counted as 60): 344.6 J/(mol K)
Rotational constants (GHz): 5.884, 1.797, 1.642

16
C5H9NO
H -0.188 1.947 -0.670
C -0.185 -0.080 -0.796
H -2.923 -1.101 1.163
H 3.026 0.605 0.248
C 0.899 0.399 0.080
O -1.895 0.723 0.795
H -2.356 -0.128 -1.080
H 0.056 -0.817 -1.553
C -1.591 -0.129 -0.311
H -1.137 -1.085 1.612
N 0.434 1.236 -1.042
H 0.589 0.728 1.064
H 2.424 -1.017 0.604
H 2.491 -0.439 -1.068
C -1.935 -0.694 0.993
C 2.291 -0.147 -0.039

**C[C@H]1N[C@@H]1CCO, C5H11NO**

Frequencies (harmonic, cm-1): 60, 182, 208, 226, 257, 327, 413, 462, 580, 662, 765, 807, 867, 918, 934, 982, 1011, 1076, 1085, 1123, 1126, 1161, 1173, 1236, 1251, 1276, 1296, 1367, 1389, 1403, 1423, 1472, 1485, 1488, 1498, 1515, 1524, 2997, 3030, 3033, 3079, 3093, 3107, 3114, 3131, 3158, 3511, 3682
Zero-point energy: 101.4 kcal/mol
Entropy at 298.15 K (vibrations below 60 cm^-1 counted as 60): 356.7 J/(mol K)
Rotational constants (GHz): 5.669, 1.570, 1.442

18
C5H11NO
C -1.044 0.652 2.197
H -0.159 0.637 2.834
H 0.834 1.147 -1.739
C 0.656 -1.204 -0.823
C -0.661 0.438 0.761
H 1.036 1.565 0.990
C 0.081 -0.572 -2.083
H -1.484 0.439 0.058
O 0.818 0.556 -2.505
H -1.720 -0.131 2.539
H 1.711 -1.417 -1.007
H 1.101 -0.715 1.270
H 0.120 -1.294 -2.896
N 0.535 1.117 0.231
C 0.536 -0.354 0.417
H -0.974 -0.314 -1.933
H 0.158 -2.160 -0.640
H -1.544 1.612 2.328

**C[C@H]1N[C@H]1Cc1ccccc1, C10H13N**

Frequencies (harmonic, cm-1): 24, 57, 94, 182, 223, 262, 314, 368, 403, 410, 481, 519, 597, 629, 711, 750, 778, 805, 834, 858, 913, 930, 944, 986, 1004, 1004, 1019, 1021, 1049, 1053, 1098, 1140, 1167, 1175, 1188, 1199, 1231, 1245, 1259, 1297, 1333, 1337, 1362, 1404, 1429, 1468, 1488, 1489, 1505, 1516, 1533, 1633, 1654, 3036, 3042, 3091, 3108, 3119, 3135, 3150, 3169, 3172, 3186, 3195, 3207, 3472
Zero-point energy: 130.7 kcal/mol
Entropy at 298.15 K (vibrations below 60 cm^-1 counted as 60): 414.0 J/(mol K)
Rotational constants (GHz): 2.475, 0.644, 0.559

24
C10H13N
C -0.794 0.472 -0.485
C -3.152 0.446 0.067
H 2.555 -0.767 -0.800
H 1.937 -2.026 0.271
H 0.419 2.226 -0.618
H 1.192 0.773 -1.225
N 2.629 1.279 1.105
C 1.199 0.977 0.914
H -4.230 -1.335 -0.461
H 0.586 1.328 1.736
H -2.246 -2.449 -1.434
H -0.063 -1.301 -1.445
H -4.016 0.942 0.488
C -3.274 -0.832 -0.467
H 2.158 -0.463 2.245
C -2.158 -1.458 -1.012
C -1.921 1.092 0.055
C 0.546 1.156 -0.435
H -1.832 2.089 0.466
C 2.150 -0.114 1.219
C 2.581 -1.148 0.219
H 3.602 -1.468 0.428
C -0.928 -0.809 -1.019
H 3.057 1.391 0.190

**C[C@H]1N[C@H]1c1ccco1, C7H9NO**

Frequencies (harmonic, cm-1): 51, 107, 167, 206, 269, 384, 425, 517, 611, 642, 728, 748, 799, 830, 861, 881, 899, 933, 960, 1006, 1018, 1031, 1081, 1104, 1143, 1171, 1186, 1228, 1247, 1256, 1267, 1391, 1408, 1447, 1474, 1499, 1506, 1554, 1654, 3044, 3116, 3129, 3143, 3150, 3260, 3276, 3292, 3532
Zero-point energy: 93.8 kcal/mol
Entropy at 298.15 K (vibrations below 60 cm^-1 counted as 60): 371.0 J/(mol K)
Rotational constants (GHz): 3.660, 1.108, 1.096

18
C7H9NO
H -0.889 -0.822 -1.886
C -1.059 0.080 -1.327
C 1.549 -0.700 0.852
N 1.706 -0.950 -0.586
C 1.228 0.365 -0.140
H 2.462 -0.534 1.413
H -3.175 0.720 -1.780
H 0.842 -2.489 1.785
C -2.244 0.885 -1.268
C -1.960 1.913 -0.435
O -0.686 1.811 0.035
H 0.215 -0.997 2.496
H -2.520 2.762 -0.091
H 2.679 -0.884 -0.857
C 0.487 -1.484 1.560
H -0.402 -1.563 0.938
C -0.152 0.687 -0.522
H 1.918 1.199 -0.186